**Computed conformers of C=C[C@H](C)S/C=C\CC(C)=O (isolated molecules, atoms numbered as in the SMILES, hydrogens last, from a machine-learned potential, ±0.004 eV)**

| conformer | shape | energy above the lowest (eV) |
| --- | --- | --- |
| 1 | C1-C2-C3-C4 -127°; C2-C3-S5-C6 -63°; C3-S5-C6-C7 -155°; C6-C7-C8-C9 -101°; C7-C8-C9-C10 79° | 0.000 |
| 2 | C1-C2-C3-C4 -124°; C2-C3-S5-C6 -64°; C3-S5-C6-C7 167°; C6-C7-C8-C9 103°; C7-C8-C9-C10 -80° | 0.017 |
| 3 | C1-C2-C3-C4 -125°; C2-C3-S5-C6 -62°; C3-S5-C6-C7 162°; C6-C7-C8-C9 -154°; C7-C8-C9-C10 174° | 0.035 |
| 4 | C1-C2-C3-C4 -124°; C2-C3-S5-C6 -60°; C3-S5-C6-C7 168°; C6-C7-C8-C9 -160°; C7-C8-C9-C10 176° | 0.036 |
| 5 | C1-C2-C3-C4 6°; C2-C3-S5-C6 61°; C3-S5-C6-C7 170°; C6-C7-C8-C9 -106°; C7-C8-C9-C10 82° | 0.043 |